Acidities, computed (gas phase, 298.15 K, ±0.6 kcal/mol)

CC(=O)C1CCN(S(C)(=O)=O)C(=O)C1

ion formed	atom	deprotonation enthalpy (kcal/mol)
CC(=O)C1[CH-]C(=O)N(S(C)(=O)=O)CC1	C	348.6
[CH2-]C(=O)C1CCN(S(C)(=O)=O)C(=O)C1	C	351.3
CC(=O)[C-]1CCN(S(C)(=O)=O)C(=O)C1	C	351.3
[CH2-]S(=O)(=O)N1CCC(C(C)=O)CC1=O	C	357.7

NC(=O)CNC(=O)OCC(=O)O

ion formed	atom	deprotonation enthalpy (kcal/mol)
NC(=O)CNC(=O)OCC(=O)[O-]	O	322.0
NC(=O)C[N-]C(=O)OCC(=O)O	N	332.2
[NH-]C(=O)CNC(=O)OCC(=O)O	N	339.7
NC(=O)[CH-]NC(=O)OCC(=O)O	C	346.8
NC(=O)CNC(=O)O[CH-]C(=O)O	C	351.1